Computed bond dissociation enthalpy by substituent (isolated molecules, 298.15 K, ±0.5 kcal/mol):

substituent,molecule,product,bond dissociation enthalpy (kcal/mol)
isopropyl,CC(C)c1c[nH]c2cc(Br)ccc12,CC(C)c1c[nH]c2[c]c(Br)ccc12 + [H],114.6
benzyl,Brc1ccc2c(Cc3ccccc3)c[nH]c2c1,Brc1[c]c2[nH]cc(Cc3ccccc3)c2cc1 + [H],114.6
methyl,Cc1c[nH]c2cc(Br)ccc12,Cc1c[nH]c2[c]c(Br)ccc12 + [H],114.6
methylthio,CSc1c[nH]c2cc(Br)ccc12,CSc1c[nH]c2[c]c(Br)ccc12 + [H],114.7
phenyl,Brc1ccc2c(-c3ccccc3)c[nH]c2c1,Brc1[c]c2[nH]cc(-c3ccccc3)c2cc1 + [H],114.7
methoxy,COc1c[nH]c2cc(Br)ccc12,COc1c[nH]c2[c]c(Br)ccc12 + [H],114.9
hydroxy,Oc1c[nH]c2cc(Br)ccc12,Oc1c[nH]c2[c]c(Br)ccc12 + [H],114.9
bromo,Brc1ccc2c(Br)c[nH]c2c1,Brc1[c]c2[nH]cc(Br)c2cc1 + [H],114.9
formyl,O=Cc1c[nH]c2cc(Br)ccc12,O=Cc1c[nH]c2[c]c(Br)ccc12 + [H],114.9
carboxy,O=C(O)c1c[nH]c2cc(Br)ccc12,O=C(O)c1c[nH]c2[c]c(Br)ccc12 + [H],115.0
methylsulfonyl,CS(=O)(=O)c1c[nH]c2cc(Br)ccc12,CS(=O)(=O)c1c[nH]c2[c]c(Br)ccc12 + [H],115.1
cyano,N#Cc1c[nH]c2cc(Br)ccc12,N#Cc1c[nH]c2[c]c(Br)ccc12 + [H],115.2